Computed vibrations (gas phase, harmonic)

**C/C(CC#N)=N\O, C4H6N2O**

Vibrational wavenumbers, cm⁻¹: 41, 65, 126, 294, 309, 348, 365, 399, 472, 530, 672, 822, 920, 934, 996, 1048, 1059, 1225, 1284, 1332, 1403, 1415, 1465, 1482, 1496, 1717, 2300, 3054, 3057, 3127, 3128, 3150, 3844
Zero-point energy: 2.720 eV
Entropy at 298.15 K (vibrations below 60 cm^-1 counted as 60): 366.9 J/(mol K)
Rotational constants (GHz): 6.323, 1.473, 1.343

**Cc1ccc([C@H](O)CC2CCC2)cc1, C13H18O**

Vibrational wavenumbers, cm⁻¹: 14, 33, 40, 59, 110, 124, 158, 186, 236, 288, 320, 331, 346, 396, 414, 432, 472, 556, 573, 642, 650, 724, 746, 778, 793, 824, 838, 857, 902, 922, 938, 964, 966, 987, 989, 1007, 1012, 1039, 1060, 1065, 1090, 1120, 1130, 1147, 1198, 1199, 1210, 1233, 1244, 1252, 1259, 1267, 1271, 1291, 1295, 1317, 1331, 1339, 1383, 1406, 1416, 1418, 1447, 1481, 1488, 1491, 1497, 1502, 1518, 1554, 1624, 1664, 2995, 3028, 3038, 3043, 3048, 3055, 3067, 3078, 3105, 3106, 3113, 3128, 3130, 3162, 3169, 3179, 3189, 3831
Zero-point energy: 7.646 eV
Entropy at 298.15 K (vibrations below 60 cm^-1 counted as 60): 496.4 J/(mol K)
Rotational constants (GHz): 1.080, 0.392, 0.333

**N#CCO[SiH2]CC#N, C4H6N2OSi**

Vibrational wavenumbers, cm⁻¹: 25, 58, 78, 119, 171, 240, 268, 337, 363, 462, 554, 585, 670, 751, 778, 811, 917, 924, 956, 964, 1036, 1156, 1175, 1190, 1306, 1411, 1441, 1512, 2274, 2286, 2296, 2304, 3061, 3065, 3117, 3124
Zero-point energy: 2.590 eV
Entropy at 298.15 K (vibrations below 60 cm^-1 counted as 60): 407.2 J/(mol K)
Rotational constants (GHz): 2.745, 1.076, 0.883